Bonds broken and formed (computed, isolated molecules, 298.15 K, bond dissociation enthalpies in kcal/mol, ±0.5 kcal/mol)

O=Cc1nnno1 + OO (hydrogen peroxide) → O=C(O)c1nnno1 + O (water); broken C-H in O=Cc1nnno1 94.3, O-O in OO (hydrogen peroxide) 50.1; formed C-O in O=C(O)c1nnno1 110.4, H-O in O (water) 118.6; ΔH 144.4 - 229.0 = -84.6 kcal/mol